Calculated bond lengths and angles (isolated molecules, atoms numbered as in the SMILES, hydrogens last):

O=C(O)c1nsc2c1N(/C=N/O)C[C@@H](S(=O)(=O)C1CCCCC1)C2:

bond,length (Å)
O1=C2,1.201
C2-O3,1.335
C2-C4,1.494
C4:N5,1.323
N5:S6,1.634
S6:C7,1.701
C7:C8,1.378
C8-N9,1.404
N9-C10,1.389
C10=N11,1.276
N11-O12,1.412
N9-C13,1.460
C13-C14,1.532
C14-S15,1.802
S15=O16,1.438
S15=O17,1.439
S15-C18,1.794
C18-C19,1.535
C19-C20,1.527
C20-C21,1.525
C21-C22,1.525
C22-C23,1.526
C14-C24,1.534
C8:C4,1.427
C23-C18,1.529
C24-C7,1.497

angle,value (degrees)
O1-C2-O3,122.4
O1-C2-C4,123.6
O3-C2-C4,114.0
C2-C4-N5,116.7
C2-C4-C8,128.0
N5-C4-C8,115.3
C4-N5-S6,110.3
N5-S6-C7,95.4
S6-C7-C8,108.9
S6-C7-C24,125.6
C8-C7-C24,125.5
C7-C8-N9,120.7
C7-C8-C4,110.1
N9-C8-C4,129.1

O=C(O)c1oc(NCc2ccccc2)c2ccccc12:

bond,length (Å)
O1=C2,1.211
C2-O3,1.359
C2-C4,1.434
C4:O5,1.383
O5:C6,1.328
C6-N7,1.361
N7-C8,1.467
C8-C9,1.508
C9:C10,1.395
C10:C11,1.389
C11:C12,1.391
C12:C13,1.390
C13:C14,1.391
C6:C15,1.390
C15:C16,1.417
C16:C17,1.366
C17:C18,1.430
C18:C19,1.366
C19:C20,1.423
C20:C4,1.382
C14:C9,1.395
C20:C15,1.432

angle,value (degrees)
O1-C2-O3,122.4
O1-C2-C4,126.1
O3-C2-C4,111.5
C2-C4-O5,115.8
C2-C4-C20,135.5
O5-C4-C20,108.5
C4-O5-C6,108.6
O5-C6-N7,117.0
O5-C6-C15,110.6
N7-C6-C15,132.3
C6-N7-C8,119.0
N7-C8-C9,113.5
C8-C9-C10,119.9
C8-C9-C14,120.9

O=C(O)c1occ2c1CC2:

bond,length (Å)
O1=C2,1.207
C2-O3,1.345
C2-C4,1.457
C4:O5,1.376
O5:C6,1.366
C6:C7,1.356
C7:C8,1.409
C8-C9,1.516
C9-C10,1.581
C8:C4,1.357
C10-C7,1.522

angle,value (degrees)
O1-C2-O3,123.5
O1-C2-C4,123.1
O3-C2-C4,113.4
C2-C4-O5,119.4
C2-C4-C8,132.6
O5-C4-C8,108.0
C4-O5-C6,108.5
O5-C6-C7,108.5
C6-C7-C8,107.4
C6-C7-C10,159.6
C8-C7-C10,93.1
C7-C8-C9,93.4
C7-C8-C4,107.6
C9-C8-C4,159.0

O=C(O)c1occc1/N=N/c1ccccc1NCc1ncno1:

bond,length (Å)
O1=C2,1.203
C2-O3,1.345
C2-C4,1.468
C4:O5,1.364
O5:C6,1.363
C6:C7,1.353
C7:C8,1.433
C8-N9,1.386
N9=N10,1.267
N10-C11,1.391
C11:C12,1.404
C12:C13,1.377
C13:C14,1.399
C14:C15,1.380
C15:C16,1.411
C16-N17,1.358
N17-C18,1.431
C18-C19,1.499
C19:N20,1.294
N20:C21,1.374
C21:N22,1.301
N22:O23,1.403
C8:C4,1.368
C16:C11,1.429
O23:C19,1.337

angle,value (degrees)
O1-C2-O3,121.3
O1-C2-C4,123.5
O3-C2-C4,115.2
C2-C4-O5,118.4
C2-C4-C8,131.7
O5-C4-C8,109.9
C4-O5-C6,106.6
O5-C6-C7,111.4
C6-C7-C8,105.5
C7-C8-N9,132.0
C7-C8-C4,106.7
N9-C8-C4,121.3
C8-N9-N10,114.9
N9-N10-C11,114.7